**Calculated bond lengths and angles (gas phase, atoms numbered as in the SMILES, hydrogens last)**

O=C([C@H]1CO1)[N+](=O)[O-]

bond: length (Å)
O1=C2: 1.180
C2-C3: 1.488
C3-C4: 1.472
C4-O5: 1.418
C2-N6: 1.549
N6=O7: 1.210
N6-O8: 1.225
O5-C3: 1.415
C3-H9: 1.079
C4-H10: 1.081
C4-H11: 1.082

angle: value (degrees)
O1-C2-C3: 128.7
O1-C2-N6: 118.4
C3-C2-N6: 112.8
C2-C3-C4: 116.8
C2-C3-O5: 113.5
C4-C3-O5: 58.8
C3-C4-O5: 58.6
C4-O5-C3: 62.6
C2-N6-O7: 117.3
C2-N6-O8: 115.4
O7-N6-O8: 127.3

O=C(F)[C@H]1CO1

bond: length (Å)
O1=C2: 1.183
C2-F3: 1.341
C2-C4: 1.487
C4-C5: 1.469
C5-O6: 1.420
O6-C4: 1.419
C4-H7: 1.081
C5-H8: 1.081
C5-H9: 1.081

angle: value (degrees)
O1-C2-F3: 121.6
O1-C2-C4: 126.2
F3-C2-C4: 112.2
C2-C4-C5: 119.7
C2-C4-O6: 117.0
C5-C4-O6: 58.9
C4-C5-O6: 58.8
C5-O6-C4: 62.3

O=C(OC(F)(F)F)[C@H]1CO1

bond: length (Å)
O1=C2: 1.191
C2-O3: 1.377
O3-C4: 1.371
C4-F5: 1.323
C4-F6: 1.320
C4-F7: 1.320
C2-C8: 1.490
C8-C9: 1.469
C9-O10: 1.421
O10-C8: 1.418
C8-H11: 1.081
C9-H12: 1.081
C9-H13: 1.081

angle: value (degrees)
O1-C2-O3: 124.6
O1-C2-C8: 124.6
O3-C2-C8: 110.8
C2-O3-C4: 117.8
O3-C4-F5: 111.9
O3-C4-F6: 112.0
O3-C4-F7: 106.5
F5-C4-F6: 108.9
F5-C4-F7: 108.6
F6-C4-F7: 108.8
C2-C8-C9: 120.4
C2-C8-O10: 117.7
C9-C8-O10: 58.9
C8-C9-O10: 58.7

O=C(Oc1ccccc1)[C@H]1CO1

bond: length (Å)
O1=C2: 1.196
C2-O3: 1.357
O3-C4: 1.396
C4:C5: 1.386
C5:C6: 1.389
C6:C7: 1.391
C7:C8: 1.390
C8:C9: 1.391
C2-C10: 1.495
C10-C11: 1.467
C11-O12: 1.420
C9:C4: 1.384
O12-C10: 1.419
C5-H13: 1.079
C6-H14: 1.080
C7-H15: 1.080
C8-H16: 1.080
C9-H17: 1.080
C10-H18: 1.081
C11-H19: 1.082
C11-H20: 1.082

angle: value (degrees)
O1-C2-O3: 125.4
O1-C2-C10: 125.3
O3-C2-C10: 109.3
C2-O3-C4: 117.3
O3-C4-C5: 120.7
O3-C4-C9: 117.4
C5-C4-C9: 121.9
C4-C5-C6: 118.6
C5-C6-C7: 120.4
C6-C7-C8: 119.9
C7-C8-C9: 120.2
C8-C9-C4: 118.9
C2-C10-C11: 117.4
C2-C10-O12: 114.9

O=C([SiH3])[C@H]1CO1

bond: length (Å)
O1=C2: 1.215
C2-Si3: 1.928
C2-C4: 1.495
C4-C5: 1.469
C5-O6: 1.422
O6-C4: 1.433
Si3-H7: 1.474
Si3-H8: 1.472
Si3-H9: 1.471
C4-H10: 1.083
C5-H11: 1.083
C5-H12: 1.081

angle: value (degrees)
O1-C2-Si3: 121.9
O1-C2-C4: 120.6
Si3-C2-C4: 117.4
C2-C4-C5: 118.5
C2-C4-O6: 113.4
C5-C4-O6: 58.7
C4-C5-O6: 59.4
C5-O6-C4: 61.9

O=C(c1ccc(F)cc1)[C@H]1CO1

bond: length (Å)
O1=C2: 1.214
C2-C3: 1.484
C3:C4: 1.396
C4:C5: 1.389
C5:C6: 1.383
C6-F7: 1.339
C6:C8: 1.387
C8:C9: 1.385
C2-C10: 1.510
C10-C11: 1.455
C11-O12: 1.438
C9:C3: 1.397
O12-C10: 1.431
C4-H13: 1.081
C5-H14: 1.079
C8-H15: 1.079
C9-H16: 1.080
C10-H17: 1.086
C11-H18: 1.081
C11-H19: 1.081

angle: value (degrees)
O1-C2-C3: 122.2
O1-C2-C10: 120.2
C3-C2-C10: 117.5
C2-C3-C4: 121.5
C2-C3-C9: 118.6
C4-C3-C9: 119.8
C3-C4-C5: 120.3
C4-C5-C6: 118.3
C5-C6-F7: 118.7
C5-C6-C8: 122.8
F7-C6-C8: 118.5
C6-C8-C9: 118.3
C8-C9-C3: 120.5
C2-C10-C11: 119.5